Computed bond lengths and angles (gas phase, atoms numbered as in the SMILES, hydrogens last):

**CSc1ccc2ccccc2c1/N=C/c1cccc(C(F)(F)F)c1**

| bond | length (Å) |
| --- | --- |
| C1-S2 | 1.806 |
| S2-C3 | 1.773 |
| C3:C4 | 1.418 |
| C4:C5 | 1.368 |
| C5:C6 | 1.416 |
| C6:C7 | 1.416 |
| C7:C8 | 1.371 |
| C8:C9 | 1.412 |
| C9:C10 | 1.372 |
| C10:C11 | 1.417 |
| C11:C12 | 1.427 |
| C12-N13 | 1.408 |
| N13=C14 | 1.274 |
| C14-C15 | 1.467 |
| C15:C16 | 1.392 |
| C16:C17 | 1.392 |
| C17:C18 | 1.386 |
| C18:C19 | 1.397 |
| C19-C20 | 1.501 |
| C20-F21 | 1.333 |
| C20-F22 | 1.340 |
| C20-F23 | 1.341 |
| C19:C24 | 1.383 |
| C12:C3 | 1.386 |
| C24:C15 | 1.399 |
| C11:C6 | 1.417 |
| C1-H25 | 1.088 |
| C1-H26 | 1.088 |
| C1-H27 | 1.087 |
| C4-H28 | 1.081 |
| C5-H29 | 1.082 |
| C7-H30 | 1.082 |
| C8-H31 | 1.081 |
| C9-H32 | 1.081 |
| C10-H33 | 1.080 |
| C14-H34 | 1.092 |
| C16-H35 | 1.082 |
| C17-H36 | 1.080 |
| C18-H37 | 1.081 |
| C24-H38 | 1.080 |

| angle | value (degrees) |
| --- | --- |
| C1-S2-C3 | 99.8 |
| S2-C3-C4 | 118.0 |
| S2-C3-C12 | 122.5 |
| C4-C3-C12 | 119.5 |
| C3-C4-C5 | 121.2 |
| C4-C5-C6 | 120.4 |
| C5-C6-C7 | 121.7 |
| C5-C6-C11 | 119.3 |
| C7-C6-C11 | 119.0 |
| C6-C7-C8 | 120.8 |
| C7-C8-C9 | 120.1 |
| C8-C9-C10 | 120.4 |
| C9-C10-C11 | 120.4 |
| C10-C11-C12 | 121.5 |

**CSc1ccc2ccccc2c1/N=C\c1cccc(C(F)(F)F)c1**

| bond | length (Å) |
| --- | --- |
| C1-S2 | 1.807 |
| S2-C3 | 1.770 |
| C3:C4 | 1.419 |
| C4:C5 | 1.366 |
| C5:C6 | 1.418 |
| C6:C7 | 1.415 |
| C7:C8 | 1.372 |
| C8:C9 | 1.410 |
| C9:C10 | 1.373 |
| C10:C11 | 1.416 |
| C11:C12 | 1.429 |
| C12-N13 | 1.408 |
| N13=C14 | 1.273 |
| C14-C15 | 1.480 |
| C15:C16 | 1.395 |
| C16:C17 | 1.390 |
| C17:C18 | 1.388 |
| C18:C19 | 1.393 |
| C19-C20 | 1.501 |
| C20-F21 | 1.342 |
| C20-F22 | 1.339 |
| C20-F23 | 1.333 |
| C19:C24 | 1.387 |
| C12:C3 | 1.383 |
| C24:C15 | 1.397 |
| C11:C6 | 1.417 |
| C1-H25 | 1.088 |
| C1-H26 | 1.088 |
| C1-H27 | 1.087 |
| C4-H28 | 1.081 |
| C5-H29 | 1.082 |
| C7-H30 | 1.082 |
| C8-H31 | 1.081 |
| C9-H32 | 1.081 |
| C10-H33 | 1.080 |
| C14-H34 | 1.089 |
| C16-H35 | 1.082 |
| C17-H36 | 1.080 |
| C18-H37 | 1.080 |
| C24-H38 | 1.080 |

| angle | value (degrees) |
| --- | --- |
| C1-S2-C3 | 100.2 |
| S2-C3-C4 | 119.1 |
| S2-C3-C12 | 121.4 |
| C4-C3-C12 | 119.5 |
| C3-C4-C5 | 121.4 |
| C4-C5-C6 | 120.3 |
| C5-C6-C7 | 121.8 |
| C5-C6-C11 | 119.2 |
| C7-C6-C11 | 119.0 |
| C6-C7-C8 | 120.8 |
| C7-C8-C9 | 120.1 |
| C8-C9-C10 | 120.4 |
| C9-C10-C11 | 120.5 |
| C10-C11-C12 | 121.3 |

**CSc1ccc2nncc(F)c2c1**

| bond | length (Å) |
| --- | --- |
| C1-S2 | 1.794 |
| S2-C3 | 1.748 |
| C3:C4 | 1.429 |
| C4:C5 | 1.362 |
| C5:C6 | 1.420 |
| C6:N7 | 1.359 |
| N7:N8 | 1.303 |
| N8:C9 | 1.355 |
| C9:C10 | 1.367 |
| C10-F11 | 1.335 |
| C10:C12 | 1.396 |
| C12:C13 | 1.416 |
| C13:C3 | 1.373 |
| C12:C6 | 1.413 |
| C1-H14 | 1.088 |
| C1-H15 | 1.087 |
| C1-H16 | 1.088 |
| C4-H17 | 1.082 |
| C5-H18 | 1.080 |
| C9-H19 | 1.080 |
| C13-H20 | 1.078 |

| angle | value (degrees) |
| --- | --- |
| C1-S2-C3 | 102.4 |
| S2-C3-C4 | 115.2 |
| S2-C3-C13 | 124.8 |
| C4-C3-C13 | 120.1 |
| C3-C4-C5 | 121.1 |
| C4-C5-C6 | 120.1 |
| C5-C6-N7 | 117.8 |
| C5-C6-C12 | 118.5 |
| N7-C6-C12 | 123.7 |
| C6-N7-N8 | 119.8 |
| N7-N8-C9 | 120.1 |
| N8-C9-C10 | 122.3 |
| C9-C10-F11 | 120.5 |
| C9-C10-C12 | 120.1 |

**CSc1cccc(C#CCS(=O)(=O)c2[nH]ncc2C(F)F)n1**

| bond | length (Å) |
| --- | --- |
| C1-S2 | 1.795 |
| S2-C3 | 1.750 |
| C3:C4 | 1.406 |
| C4:C5 | 1.377 |
| C5:C6 | 1.395 |
| C6:C7 | 1.385 |
| C7-C8 | 1.432 |
| C8#C9 | 1.207 |
| C9-C10 | 1.450 |
| C10-S11 | 1.798 |
| S11=O12 | 1.430 |
| S11=O13 | 1.428 |
| S11-C14 | 1.745 |
| C14:N15 | 1.351 |
| N15:N16 | 1.333 |
| N16:C17 | 1.334 |
| C17:C18 | 1.403 |
| C18-C19 | 1.487 |
| C19-F20 | 1.357 |
| C19-F21 | 1.366 |
| C7:N22 | 1.354 |
| N22:C3 | 1.329 |
| C18:C14 | 1.384 |
| C1-H23 | 1.087 |
| C1-H24 | 1.086 |
| C1-H25 | 1.087 |
| C4-H26 | 1.081 |
| C5-H27 | 1.080 |
| C6-H28 | 1.079 |
| C10-H29 | 1.091 |
| C10-H30 | 1.090 |
| N15-H31 | 1.020 |
| C17-H32 | 1.075 |
| C19-H33 | 1.086 |

| angle | value (degrees) |
| --- | --- |
| C1-S2-C3 | 102.3 |
| S2-C3-C4 | 116.4 |
| S2-C3-N22 | 120.7 |
| C4-C3-N22 | 122.9 |
| C3-C4-C5 | 118.8 |
| C4-C5-C6 | 119.2 |
| C5-C6-C7 | 118.0 |
| C6-C7-C8 | 121.9 |
| C6-C7-N22 | 123.7 |
| C8-C7-N22 | 114.4 |
| C7-C8-C9 | 172.8 |
| C8-C9-C10 | 167.4 |
| C9-C10-S11 | 107.8 |
| C10-S11-O12 | 107.4 |

**CSc1cccc(C(=O)C2CCCC2)c1**

| bond | length (Å) |
| --- | --- |
| C1-S2 | 1.795 |
| S2-C3 | 1.757 |
| C3:C4 | 1.402 |
| C4:C5 | 1.384 |
| C5:C6 | 1.393 |
| C6:C7 | 1.392 |
| C7-C8 | 1.499 |
| C8=O9 | 1.216 |
| C8-C10 | 1.516 |
| C10-C11 | 1.535 |
| C11-C12 | 1.526 |
| C12-C13 | 1.525 |
| C13-C14 | 1.534 |
| C7:C15 | 1.398 |
| C15:C3 | 1.389 |
| C14-C10 | 1.562 |
| C1-H16 | 1.087 |
| C1-H17 | 1.087 |
| C1-H18 | 1.087 |
| C4-H19 | 1.082 |
| C5-H20 | 1.081 |
| C6-H21 | 1.079 |
| C10-H22 | 1.090 |
| C11-H23 | 1.091 |
| C11-H24 | 1.087 |
| C12-H25 | 1.089 |
| C12-H26 | 1.091 |
| C13-H27 | 1.089 |
| C13-H28 | 1.092 |
| C14-H29 | 1.091 |
| C14-H30 | 1.089 |
| C15-H31 | 1.079 |

| angle | value (degrees) |
| --- | --- |
| C1-S2-C3 | 102.4 |
| S2-C3-C4 | 116.6 |
| S2-C3-C15 | 124.2 |
| C4-C3-C15 | 119.2 |
| C3-C4-C5 | 120.3 |
| C4-C5-C6 | 120.5 |
| C5-C6-C7 | 119.6 |
| C6-C7-C8 | 122.7 |
| C6-C7-C15 | 120.0 |
| C8-C7-C15 | 117.3 |
| C7-C8-O9 | 120.0 |
| C7-C8-C10 | 118.3 |
| O9-C8-C10 | 121.6 |
| C8-C10-C11 | 112.2 |